Calculated bond dissociation enthalpy by substituent (isolated molecules, 298.15 K, ±0.5 kcal/mol):

substituent: molecule | product | bond dissociation enthalpy (kcal/mol)
- methylthio: CSC(N)C(=O)NCC(F)(F)F | CSC(N)C(=O)[N]CC(F)(F)F + [H] | 108.9
- chloro: NC(Cl)C(=O)NCC(F)(F)F | NC(Cl)C(=O)[N]CC(F)(F)F + [H] | 109.1
- fluoro: NC(F)C(=O)NCC(F)(F)F | NC(F)C(=O)[N]CC(F)(F)F + [H] | 110.1
- benzyl: NC(Cc1ccccc1)C(=O)NCC(F)(F)F | NC(Cc1ccccc1)C(=O)[N]CC(F)(F)F + [H] | 110.3
- nitro: NC(C(=O)NCC(F)(F)F)[N+](=O)[O-] | NC(C(=O)[N]CC(F)(F)F)[N+](=O)[O-] + [H] | 110.4
- methoxy: COC(N)C(=O)NCC(F)(F)F | COC(N)C(=O)[N]CC(F)(F)F + [H] | 111.0
- tert-butyl: CC(C)(C)C(N)C(=O)NCC(F)(F)F | CC(C)(C)C(N)C(=O)[N]CC(F)(F)F + [H] | 111.0
- cyclopropyl: NC(C(=O)NCC(F)(F)F)C1CC1 | NC(C(=O)[N]CC(F)(F)F)C1CC1 + [H] | 111.2
- cyano: N#CC(N)C(=O)NCC(F)(F)F | N#CC(N)C(=O)[N]CC(F)(F)F + [H] | 111.3
- methylsulfonyl: CS(=O)(=O)C(N)C(=O)NCC(F)(F)F | CS(=O)(=O)C(N)C(=O)[N]CC(F)(F)F + [H] | 111.4
- mercapto: NC(S)C(=O)NCC(F)(F)F | NC(S)C(=O)[N]CC(F)(F)F + [H] | 111.4
- vinyl: C=CC(N)C(=O)NCC(F)(F)F | C=CC(N)C(=O)[N]CC(F)(F)F + [H] | 111.6
- ethynyl: C#CC(N)C(=O)NCC(F)(F)F | C#CC(N)C(=O)[N]CC(F)(F)F + [H] | 111.7
- dimethylamino: CN(C)C(N)C(=O)NCC(F)(F)F | CN(C)C(N)C(=O)[N]CC(F)(F)F + [H] | 111.8
- carbamoyl: NC(=O)C(N)C(=O)NCC(F)(F)F | NC(=O)C(N)C(=O)[N]CC(F)(F)F + [H] | 111.9
- carboxy: NC(C(=O)O)C(=O)NCC(F)(F)F | NC(C(=O)O)C(=O)[N]CC(F)(F)F + [H] | 112.3
- acetoxy: CC(=O)OC(N)C(=O)NCC(F)(F)F | CC(=O)OC(N)C(=O)[N]CC(F)(F)F + [H] | 112.7
- hydroxy: NC(O)C(=O)NCC(F)(F)F | NC(O)C(=O)[N]CC(F)(F)F + [H] | 112.8
- acetamido: CC(=O)NC(N)C(=O)NCC(F)(F)F | CC(=O)NC(N)C(=O)[N]CC(F)(F)F + [H] | 113.3
- acetyl: CC(=O)C(N)C(=O)NCC(F)(F)F | CC(=O)C(N)C(=O)[N]CC(F)(F)F + [H] | 113.4

- ethynyl: C#CCOCC=O | C#C[CH2] + [O]CC=O | 72.2
- phenyl: O=CCOCc1ccccc1 | [O]CC=O + [CH2]c1ccccc1 | 73.4
- cyano: N#CCOCC=O | [CH2]C#N + [O]CC=O | 75.1
- silyl: O=CCOC[SiH3] | [O]CC=O + [CH2][SiH3] | 78.9
- carboxy: O=CCOCC(=O)O | [O]CC=O + [CH2]C(=O)O | 79.3
- methylthio: CSCOCC=O | [CH2]SC + [O]CC=O | 79.5
- methoxycarbonyl: COC(=O)COCC=O | [CH2]C(=O)OC + [O]CC=O | 79.6
- carbamoyl: NC(=O)COCC=O | [CH2]C(N)=O + [O]CC=O | 82.7
- cyclopropyl: O=CCOCC1CC1 | [O]CC=O + [CH2]C1CC1 | 83.5
- chloro: O=CCOCCl | [O]CC=O + [CH2]Cl | 86.0
- nitro: O=CCOC[N+](=O)[O-] | [O]CC=O + [CH2][N+](=O)[O-] | 86.3
- bromo: O=CCOCBr | [O]CC=O + [CH2]Br | 86.8
- propargyl: C#CCCOCC=O | C#CC[CH2] + [O]CC=O | 86.9
- benzyl: O=CCOCCc1ccccc1 | [O]CC=O + [CH2]Cc1ccccc1 | 86.9
- aminomethyl: NCCOCC=O | [CH2]CN + [O]CC=O | 87.3
- hydroxymethyl: O=CCOCCO | [O]CC=O + [CH2]CO | 87.4
- tert-butyl: CC(C)(C)COCC=O | [CH2]C(C)(C)C + [O]CC=O | 87.4
- methoxy: COCOCC=O | [CH2]OC + [O]CC=O | 88.8
- hydroxy: O=CCOCO | [O]CC=O + [CH2]O | 90.2
- fluoro: O=CCOCF | [O]CC=O + [CH2]F | 93.7